Calculated effects of one substituent (isolated molecules, 298.15 K, machine-learned potential, ±0.02 eV):

Bond dissociation enthalpy

| substituent | molecule | product | bond dissociation enthalpy (eV) |
| --- | --- | --- | --- |
| formyl | CC(=O)Nc1nc2ccc(C=O)cc2[nH]1 | CC(=O)Nc1nc2c[c]c(C=O)cc2[nH]1 + [H] | 4.930 |
| acetyl | CC(=O)Nc1nc2ccc(C(C)=O)cc2[nH]1 | CC(=O)Nc1nc2c[c]c(C(C)=O)cc2[nH]1 + [H] | 4.861 |
| mercapto | CC(=O)Nc1nc2ccc(S)cc2[nH]1 | CC(=O)Nc1nc2c[c]c(S)cc2[nH]1 + [H] | 4.908 |
| methylsulfonyl | CC(=O)Nc1nc2ccc(S(C)(=O)=O)cc2[nH]1 | CC(=O)Nc1nc2c[c]c(S(C)(=O)=O)cc2[nH]1 + [H] | 4.971 |
| methoxycarbonyl | COC(=O)c1ccc2nc(NC(C)=O)[nH]c2c1 | COC(=O)c1[c]cc2nc(NC(C)=O)[nH]c2c1 + [H] | 4.939 |
| aminomethyl | CC(=O)Nc1nc2ccc(CN)cc2[nH]1 | CC(=O)Nc1nc2c[c]c(CN)cc2[nH]1 + [H] | 4.892 |
| tert-butyl | CC(=O)Nc1nc2ccc(C(C)(C)C)cc2[nH]1 | CC(=O)Nc1nc2c[c]c(C(C)(C)C)cc2[nH]1 + [H] | 4.840 |
| hydroxy | CC(=O)Nc1nc2ccc(O)cc2[nH]1 | CC(=O)Nc1nc2c[c]c(O)cc2[nH]1 + [H] | 4.921 |

| substituent | molecule | product | bond dissociation enthalpy (eV) |
| --- | --- | --- | --- |
| amino | NC1COO1 | N[C]1COO1 + [H] | 4.218 |
| cyclopropyl | C1CC1C1COO1 | C1OO[C]1C1CC1 + [H] | 4.103 |
| benzyl | c1ccc(CC2COO2)cc1 | c1ccc(C[C]2COO2)cc1 + [H] | 4.119 |
| methylthio | CSC1COO1 | CS[C]1COO1 + [H] | 4.019 |
| cyclobutyl | C1CC(C2COO2)C1 | C1CC([C]2COO2)C1 + [H] | 4.101 |
| phenyl | c1ccc(C2COO2)cc1 | c1ccc([C]2COO2)cc1 + [H] | 3.705 |
| isopropyl | CC(C)C1COO1 | CC(C)[C]1COO1 + [H] | 4.141 |
| chloromethyl | ClCC1COO1 | ClC[C]1COO1 + [H] | 4.066 |

Deprotonation enthalpy

| substituent | molecule | product | deprotonation enthalpy (eV) |
| --- | --- | --- | --- |
| ethynyl | C#CN1CC(C(=O)O)CC1=O | C#CN1C[C-](C(=O)O)CC1=O | 15.266 |
| carbamoyl | NC(=O)N1CC(C(=O)O)CC1=O | NC(=O)N1C[C-](C(=O)O)CC1=O | 15.332 |
| ethyl | CCN1CC(C(=O)O)CC1=O | CCN1C[C-](C(=O)O)CC1=O | 15.517 |
| nitro | O=C(O)C1CC(=O)N([N+](=O)[O-])C1 | O=C(O)[C-]1CC(=O)N([N+](=O)[O-])C1 | 15.013 |
| bromo | O=C(O)C1CC(=O)N(Br)C1 | O=C(O)[C-]1CC(=O)N(Br)C1 | 15.252 |
| methoxycarbonyl | COC(=O)N1CC(C(=O)O)CC1=O | COC(=O)N1C[C-](C(=O)O)CC1=O | 15.363 |
| aminomethyl | NCN1CC(C(=O)O)CC1=O | NCN1C[C-](C(=O)O)CC1=O | 15.432 |
| methoxy | CON1CC(C(=O)O)CC1=O | CON1C[C-](C(=O)O)CC1=O | 15.420 |